**Computed conformers (isolated molecules, atoms numbered as in the SMILES, hydrogens last, from a machine-learned potential, ±0.4 kJ/mol)**

CC(C)[C@]1(C#N)CC[C@H](O)[C@H]1OC(=O)c1ccc2onnc2c1:

conformer	shape	relative energy (kJ/mol)
1	C1-C2-C4-C5 -63°; C8-C9-O10-H36 -177°; C9-C11-O12-C13 -67°; C11-O12-C13-O14 0°; O12-C13-C15-C16 -4°; hydrogen bond O10-H···O14 2.21 Å	0.00
2	C1-C2-C4-C5 -62°; C8-C9-O10-H36 -176°; C9-C11-O12-C13 -68°; C11-O12-C13-O14 1°; O12-C13-C15-C16 177°; hydrogen bond O10-H···O14 2.20 Å	0.32
3	C1-C2-C4-C5 61°; C8-C9-O10-H36 -172°; C9-C11-O12-C13 -67°; C11-O12-C13-O14 0°; O12-C13-C15-C16 -7°; hydrogen bond O10-H···O14 2.07 Å	6.37
4	C1-C2-C4-C5 55°; C8-C9-O10-H36 -173°; C9-C11-O12-C13 -66°; C11-O12-C13-O14 0°; O12-C13-C15-C16 176°; hydrogen bond O10-H···O14 2.09 Å	6.59
5	C1-C2-C4-C5 172°; C8-C9-O10-H36 -176°; C9-C11-O12-C13 -68°; C11-O12-C13-O14 0°; O12-C13-C15-C16 -6°; hydrogen bond O10-H···O14 2.21 Å	7.00

CC(C)[C@]1(C#N)CC[C@H](O)[C@@H]1OC(=O)c1ccc2onnc2c1:

conformer	shape	relative energy (kJ/mol)
1	C1-C2-C4-C5 -63°; C8-C9-O10-H36 -174°; C9-C11-O12-C13 88°; C11-O12-C13-O14 1°; O12-C13-C15-C16 1°	0.00
2	C1-C2-C4-C5 -59°; C8-C9-O10-H36 -58°; C9-C11-O12-C13 127°; C11-O12-C13-O14 0°; O12-C13-C15-C16 175°	5.10
3	C1-C2-C4-C5 -55°; C8-C9-O10-H36 81°; C9-C11-O12-C13 68°; C11-O12-C13-O14 3°; O12-C13-C15-C16 180°	12.36
4	C1-C2-C4-C5 163°; C8-C9-O10-H36 179°; C9-C11-O12-C13 86°; C11-O12-C13-O14 4°; O12-C13-C15-C16 9°	13.14
5	C1-C2-C4-C5 -69°; C8-C9-O10-H36 179°; C9-C11-O12-C13 84°; C11-O12-C13-O14 -6°; O12-C13-C15-C16 177°	16.72